# Heats of reaction (computed, gas phase, 298.15 K, from a machine-learned potential, ±0.8 kcal/mol)

reaction: reaction enthalpy (kcal/mol)
COc1cnc(C=O)cn1 + chlorine, ClCl = O=Cc1cnc(OCCl)cn1 + hydrogen chloride, Cl: -28.2
COc1cnc(C=O)cn1 + nitric acid, O[N+](=O)[O-] = COc1cnc(C=O)c([N+](=O)[O-])n1 + water, O: -21.3
COc1cnc(C=O)cn1 + nitric acid, O[N+](=O)[O-] = COc1ncc(C=O)nc1[N+](=O)[O-] + water, O: -21.9
COc1cnc(C=O)cn1 + methylamine, CN = CN=Cc1cnc(OC)cn1 + water, O: -6.0
COc1cnc(C=O)cn1 + chlorine, ClCl = COc1cnc(C=O)c(Cl)n1 + hydrogen chloride, Cl: -26.3
COc1cnc(C=O)cn1 + hydrogen cyanide, C#N = COc1cnc(C(O)C#N)cn1: -10.5
COc1cnc(C=O)cn1 + hydrogen peroxide, OO = COc1cnc(C(=O)O)cn1 + water, O: -87.2
COc1cnc(C=O)cn1 + methanol, CO = COc1cnc(C(O)OC)cn1: -10.1
CP(C)C1(C=O)CN(B(O)O)CC1C=O + methylamine, CN = CN=CC1(P(C)C)CN(B(O)O)CC1C=O + water, O: -3.1
CP(C)C1(C=O)CN(B(O)O)CC1C=O + hydrogen cyanide, C#N = CP(C)C1(C(O)C#N)CN(B(O)O)CC1C=O: -10.0
CP(C)C1(C=O)CN(B(O)O)CC1C=O + hydrogen peroxide, OO = CP(C)C1(C(=O)O)CN(B(O)O)CC1C=O + water, O: -85.8
CP(C)C1(C=O)CN(B(O)O)CC1C=O + chlorine, ClCl = CP(C)C1(C=O)CN(B(O)O)C(Cl)C1C=O + hydrogen chloride, Cl: -35.2
CP(C)C1(C=O)CN(B(O)O)CC1C=O + methane, C = formaldehyde, C=O + CP(C)C1(C)CN(B(O)O)CC1C=O: 10.9
CP(C)C1(C=O)CN(B(O)O)CC1C=O + methylamine, CN = CN=CC1CN(B(O)O)CC1(C=O)P(C)C + water, O: -7.8
CP(C)C1(C=O)CN(B(O)O)CC1C=O + hydroxylamine, NO = CP(C)C1(C=O)CN(B(O)O)CC1C=NO + water, O: -14.8
CP(C)C1(C=O)CN(B(O)O)CC1C=O + hydrogen cyanide, C#N = CP(C)C1(C=O)CN(B(O)O)CC1C(O)C#N: -14.1
NC(=O)c1cnccc1C(F)(F)F + water, O = ammonia, N + O=C(O)c1cnccc1C(F)(F)F: 2.5
NC(=O)c1cnccc1C(F)(F)F + methane, C = Cc1cnccc1C(F)(F)F + formamide, NC=O: 3.3
NC(=O)c1cnccc1C(F)(F)F + methane, C = Cc1ccncc1C(N)=O + fluoroform, FC(F)F: -0.4
NC(=O)c1cnccc1C(F)(F)F + chlorine, ClCl = NC(=O)c1cncc(Cl)c1C(F)(F)F + hydrogen chloride, Cl: -22.8
NC(=O)c1cnccc1C(F)(F)F + nitric acid, O[N+](=O)[O-] = NC(=O)c1c(C(F)(F)F)ccnc1[N+](=O)[O-] + water, O: -23.4
NC(=O)c1cnccc1C(F)(F)F + nitric acid, O[N+](=O)[O-] = NC(=O)c1cnc([N+](=O)[O-])cc1C(F)(F)F + water, O: -26.1
NC(=O)c1cnccc1C(F)(F)F + chlorine, ClCl = NC(=O)c1cnc(Cl)cc1C(F)(F)F + hydrogen chloride, Cl: -29.6
O=C(NC(O)Cl)c1ccccc1 + nitric acid, O[N+](=O)[O-] = O=C(NC(O)Cl)c1cccc([N+](=O)[O-])c1 + water, O: -28.9
O=C(NC(O)Cl)c1ccccc1 + chlorine, ClCl = O=C(NC(O)(Cl)Cl)c1ccccc1 + hydrogen chloride, Cl: -26.3
O=C(NC(O)Cl)c1ccccc1 + nitric acid, O[N+](=O)[O-] = O=C(NC(O)Cl)c1ccccc1[N+](=O)[O-] + water, O: -23.5
O=C(NC(O)Cl)c1ccccc1 + chlorine, ClCl = O=C(NC(O)Cl)c1ccccc1Cl + hydrogen chloride, Cl: -26.5
O=C(NC(O)Cl)c1ccccc1 + methane, C = toluene, Cc1ccccc1 + O=CNC(O)Cl: 9.6
O=C(NC(O)Cl)c1ccccc1 + chlorine, ClCl = O=C(NC(O)Cl)c1cccc(Cl)c1 + hydrogen chloride, Cl: -27.3
O=C(NC(O)Cl)c1ccccc1 + water, O = NC(O)Cl + benzoic acid, O=C(O)c1ccccc1: 1.6
O=C(NC(O)Cl)c1ccccc1 = O=C(Cl)NC(=O)c1ccccc1 + hydrogen, [H][H]: 11.9
COC(=O)c1cccc2cc(C(=O)O)[nH]c12 + chlorine, ClCl = COC(=O)c1cccc2c(Cl)c(C(=O)O)[nH]c12 + hydrogen chloride, Cl: -25.5
COC(=O)c1cccc2cc(C(=O)O)[nH]c12 + nitric acid, O[N+](=O)[O-] = COC(=O)c1cccc2c([N+](=O)[O-])c(C(=O)O)[nH]c12 + water, O: -27.8
COC(=O)c1cccc2cc(C(=O)O)[nH]c12 = COC(=O)c1cccc2cc[nH]c12 + carbon dioxide, O=C=O: -2.9
COC(=O)c1cccc2cc(C(=O)O)[nH]c12 + methylamine, CN = CNC(=O)c1cc2cccc(C(=O)OC)c2[nH]1 + water, O: -6.9
COC(=O)c1cccc2cc(C(=O)O)[nH]c12 + nitric acid, O[N+](=O)[O-] = COC(=O)c1ccc([N+](=O)[O-])c2cc(C(=O)O)[nH]c12 + water, O: -28.9
COC(=O)c1cccc2cc(C(=O)O)[nH]c12 + water, O = methanol, CO + O=C(O)c1cc2cccc(C(=O)O)c2[nH]1: 5.0
COC(=O)c1cccc2cc(C(=O)O)[nH]c12 + chlorine, ClCl = O=C(O)c1cc2cccc(C(=O)OCCl)c2[nH]1 + hydrogen chloride, Cl: -26.5
COC(=O)c1cccc2cc(C(=O)O)[nH]c12 + chlorine, ClCl = COC(=O)c1cc(Cl)cc2cc(C(=O)O)[nH]c12 + hydrogen chloride, Cl: -28.4
CC(C)C1CCC(N(C)C)C1 + methane, C = CC1CCC(N(C)C)C1 + propane, CCC: 4.3
CC(C)C1CCC(N(C)C)C1 + chlorine, ClCl = CC(C)C1(Cl)CCC(N(C)C)C1 + hydrogen chloride, Cl: -33.7
CC(C)C1CCC(N(C)C)C1 + chlorine, ClCl = CC(CCl)C1CCC(N(C)C)C1 + hydrogen chloride, Cl: -29.0
O=[N+]([O-])c1ncccc1Cl + nitric acid, O[N+](=O)[O-] = O=[N+]([O-])c1ccnc([N+](=O)[O-])c1Cl + water, O: -19.2
O=[N+]([O-])c1ncccc1Cl + chlorine, ClCl = O=[N+]([O-])c1nc(Cl)ccc1Cl + hydrogen chloride, Cl: -28.5
O=[N+]([O-])c1ncccc1Cl + nitric acid, O[N+](=O)[O-] = O=[N+]([O-])c1cnc([N+](=O)[O-])c(Cl)c1 + water, O: -24.5
O=[N+]([O-])c1ncccc1Cl + chlorine, ClCl = O=[N+]([O-])c1nccc(Cl)c1Cl + hydrogen chloride, Cl: -26.5
O=[N+]([O-])c1ncccc1Cl + 3 hydrogen, [H][H] = Nc1ncccc1Cl + 2 water, O: -124.3
CC(C)(C)C1CCC1CF + methane, C = isobutane, CC(C)C + CC1CCC1CF: 4.5
CC(C)(C)C1CCC1CF + chlorine, ClCl = CC(C)(C)C1CCC1C(F)Cl + hydrogen chloride, Cl: -32.2
CC(C)(C)C1CCC1CF + chlorine, ClCl = CC(C)(CCl)C1CCC1CF + hydrogen chloride, Cl: -29.2
CC(C)(C)C1CCC1CF + methane, C = CC1CCC1C(C)(C)C + fluoromethane, CF: 6.2
CC(C)(C)C1CCC1CF + hydrogen, [H][H] = CC(CF)C(C)C(C)(C)C: -28.4
CC(C)(C)C1CCC1CF + hydrogen, [H][H] = CC(C)(C)CCCCCF: -30.4
CC(CCc1ccccc1)CC(N)=O + chlorine, ClCl = CC(CCc1ccc(Cl)cc1)CC(N)=O + hydrogen chloride, Cl: -29.1
CC(CCc1ccccc1)CC(N)=O + water, O = CC(CCc1ccccc1)CC(=O)O + ammonia, N: 1.0
CC(CCc1ccccc1)CC(N)=O + chlorine, ClCl = CC(Cl)(CCc1ccccc1)CC(N)=O + hydrogen chloride, Cl: -33.6
CC(CCc1ccccc1)CC(N)=O + chlorine, ClCl = CC(CCc1cccc(Cl)c1)CC(N)=O + hydrogen chloride, Cl: -29.7
CC(CCc1ccccc1)CC(N)=O + methane, C = CC(C)CCc1ccccc1 + acetamide, CC(N)=O: 3.5
CC(CCc1ccccc1)CC(N)=O + methane, C = CCCC(N)=O + CCCc1ccccc1: 4.7
CC(CCc1ccccc1)CC(N)=O + nitric acid, O[N+](=O)[O-] = CC(CCc1cccc([N+](=O)[O-])c1)CC(N)=O + water, O: -31.1
CC(CCc1ccccc1)CC(N)=O + chlorine, ClCl = NC(=O)CC(CCl)CCc1ccccc1 + hydrogen chloride, Cl: -29.6
COc1ccc(NC(=O)NCC(C)=O)cc1 + chlorine, ClCl = COc1ccc(NC(=O)NCC(C)=O)c(Cl)c1 + hydrogen chloride, Cl: -30.2
COc1ccc(NC(=O)NCC(C)=O)cc1 + chlorine, ClCl = COc1ccc(NC(=O)NCC(C)=O)cc1Cl + hydrogen chloride, Cl: -27.3
COc1ccc(NC(=O)NCC(C)=O)cc1 + chlorine, ClCl = CC(=O)CNC(=O)Nc1ccc(OCCl)cc1 + hydrogen chloride, Cl: -30.2
COc1ccc(NC(=O)NCC(C)=O)cc1 + hydrogen cyanide, C#N = COc1ccc(NC(=O)NCC(C)(O)C#N)cc1: -15.1
COc1ccc(NC(=O)NCC(C)=O)cc1 + hydroxylamine, NO = COc1ccc(NC(=O)NCC(C)=NO)cc1 + water, O: -9.5
COc1ccc(NC(=O)NCC(C)=O)cc1 + methane, C = acetone, CC(C)=O + CNC(=O)Nc1ccc(OC)cc1: 6.0
COc1ccc(NC(=O)NCC(C)=O)cc1 + chlorine, ClCl = COc1ccc(NC(=O)NC(Cl)C(C)=O)cc1 + hydrogen chloride, Cl: -29.2
COc1ccc(NC(=O)NCC(C)=O)cc1 + water, O = CC(=O)CNC(=O)O + COc1ccc(N)cc1: 1.1
CC1CCNCC1 + chlorine, ClCl = CC1(Cl)CCNCC1 + hydrogen chloride, Cl: -33.9
CC1CCNCC1 + chlorine, ClCl = CC1CCNC(Cl)C1 + hydrogen chloride, Cl: -32.6
C#CC(C=C)OC(C)=N + chlorine, ClCl = C#CC(C=C)OC(=N)CCl + hydrogen chloride, Cl: -25.9
C#CC(C=C)OC(C)=N + hydrogen, [H][H] = C=CC(C=C)OC(C)=N: -43.0
C#CC(C=C)OC(C)=N + hydrogen, [H][H] = C#CC(CC)OC(C)=N: -32.5
C#CC(C=C)OC(C)=N + hydrogen bromide, Br = C#CC(CCBr)OC(C)=N: -18.5
C#CC(C=C)OC(C)=N + chlorine, ClCl = C#CC(Cl)(C=C)OC(C)=N + hydrogen chloride, Cl: -24.1
C#CC(C=C)OC(C)=N + hydrogen chloride, Cl = C#CC(OC(C)=N)C(C)Cl: -18.0
C#CC(C=C)OC(C)=N + hydrogen chloride, Cl = C#CC(CCCl)OC(C)=N: -16.3
C#CC(C=C)OC(C)=N + water, O = C#CC(OC(C)=N)C(C)O: -15.2